# Bonds broken and formed, calculated (gas phase, 298.15 K, bond dissociation enthalpies in kcal/mol, from a machine-learned potential, ±0.6 kcal/mol)

CSC(O)C(=O)OCC(C)(C)C + N → CC(C)(C)CN + CSC(O)C(=O)O: ΔH 3.1 kcal/mol
  broken: C-O in CSC(O)C(=O)OCC(C)(C)C 88.1, N-H in N 107.2
  formed: C-N in CC(C)(C)CN 86.1, O-H in CSC(O)C(=O)O 106.1

C#Cc1nc(C(=O)O)cs1 + OO → C#Cc1nc(O)cs1 + O=C(O)O: ΔH -69.0 kcal/mol
  broken: C-C in C#Cc1nc(C(=O)O)cs1 107.8, O-O in OO 50.1
  formed: C-O in C#Cc1nc(O)cs1 115.7, C-O in O=C(O)O 111.2

COC(=O)c1cc2cccc(C(F)(F)F)c2[nH]1 + O → COC(=O)O + FC(F)(F)c1cccc2cc[nH]c12: ΔH 3.9 kcal/mol
  broken: C-C in COC(=O)c1cc2cccc(C(F)(F)F)c2[nH]1 116.1, O-H in O 118.6
  formed: C-O in COC(=O)O 111.9, C-H in FC(F)(F)c1cccc2cc[nH]c12 118.9

CC(C)(C)N1CCNCC1 + Cl → CC(C)(C)N1CCNCC1Cl + [H][H]: ΔH 6.6 kcal/mol
  broken: C-H in CC(C)(C)N1CCNCC1 91.8, Cl-H in Cl 103.0
  formed: C-Cl in CC(C)(C)N1CCNCC1Cl 84.1, H-H in [H][H] 104.1

N=C(Cc1ccccc1)c1ccc(F)cc1 + S → Fc1ccc(S)cc1 + N=CCc1ccccc1: ΔH 11.9 kcal/mol
  broken: C-C in N=C(Cc1ccccc1)c1ccc(F)cc1 105.2, S-H in S 90.9
  formed: C-S in Fc1ccc(S)cc1 87.6, C-H in N=CCc1ccccc1 96.6